**Conformers (computed, gas phase, atoms numbered as in the SMILES, hydrogens last, from a machine-learned potential, ±0.4 kJ/mol)**

COc1ccc(/C=C\C=C/[S@](C)=O)cc1:

conformer	shape	energy above the lowest (kJ/mol)
1	C1-O2-C3-C4 -179°; C5-C6-C7-C8 -37°; C7-C8-C9-C10 170°; C9-C10-S11-C12 -107°	0.0
2	C1-O2-C3-C4 -178°; C5-C6-C7-C8 -142°; C7-C8-C9-C10 -174°; C9-C10-S11-C12 -119°	1.2
3	C1-O2-C3-C4 179°; C5-C6-C7-C8 41°; C7-C8-C9-C10 -176°; C9-C10-S11-C12 -118°	1.6
4	C1-O2-C3-C4 -180°; C5-C6-C7-C8 -137°; C7-C8-C9-C10 55°; C9-C10-S11-C12 -124°	8.2

COc1ccc(/C=C\C=C\[S@](C)=O)cc1:

conformer	shape	energy above the lowest (kJ/mol)
1	C1-O2-C3-C4 -179°; C5-C6-C7-C8 148°; C7-C8-C9-C10 173°; C9-C10-S11-C12 121°	0.0
2	C1-O2-C3-C4 179°; C5-C6-C7-C8 -146°; C7-C8-C9-C10 -174°; C9-C10-S11-C12 116°	0.1
3	C1-O2-C3-C4 -1°; C5-C6-C7-C8 147°; C7-C8-C9-C10 174°; C9-C10-S11-C12 120°	1.1
4	C1-O2-C3-C4 0°; C5-C6-C7-C8 149°; C7-C8-C9-C10 173°; C9-C10-S11-C12 120°	1.1

N#C[C@@]1(N)CC[C@H](F)CC1:

conformer	shape	energy above the lowest (kJ/mol)
1	C2-C3-N4-H11 -59°; C2 on C3 axial; N4 on C3 equatorial; F8 on C7 axial	0.0
2	C2-C3-N4-H11 180°; C2 on C3 axial; N4 on C3 equatorial; F8 on C7 axial	6.4
3	C2-C3-N4-H11 59°; C2 on C3 equatorial; N4 on C3 axial; F8 on C7 equatorial	6.8
4	C2-C3-N4-H11 59°; C2 on C3 equatorial; N4 on C3 axial; F8 on C7 equatorial	17.0
5	C2-C3-N4-H11 -51°	25.8

N#C[C@@]1(N)CC[C@@H](F)CC1:

conformer	shape	energy above the lowest (kJ/mol)
1	C2-C3-N4-H11 -59°; C2 on C3 equatorial; N4 on C3 axial; F8 on C7 axial	0.0
2	C2-C3-N4-H11 59°; C2 on C3 axial; N4 on C3 equatorial; F8 on C7 equatorial	0.9
3	C2-C3-N4-H11 179°; C2 on C3 axial; N4 on C3 equatorial; F8 on C7 equatorial	9.4
4	C2-C3-N4-H11 -59°; C2 on C3 equatorial; N4 on C3 axial; F8 on C7 axial	13.4
5	C2-C3-N4-H11 64°	23.0